Reaction enthalpies from bond strengths, calculated (isolated molecules, 298.15 K, bond dissociation enthalpies in kJ/mol, from a machine-learned potential, ±2 kJ/mol)

O=C(Cc1cccs1)NCC(F)(F)F + water (O) → OCC(F)(F)F + NC(=O)Cc1cccs1: ΔH 37 kJ/mol
  broken: C-N in O=C(Cc1cccs1)NCC(F)(F)F 413, O-H in water (O) 496
  formed: C-O in OCC(F)(F)F 398, N-H in NC(=O)Cc1cccs1 474

O=C(CC1CC1)OO[N+](=O)[O-] + chlorine (ClCl) → chlorocyclopropane (ClC1CC1) + O=C(CCl)OO[N+](=O)[O-]: ΔH -53 kJ/mol
  broken: C-C in O=C(CC1CC1)OO[N+](=O)[O-] 400, Cl-Cl in chlorine (ClCl) 242
  formed: C-Cl in chlorocyclopropane (ClC1CC1) 384, C-Cl in O=C(CCl)OO[N+](=O)[O-] 311

COCCC(CO)C(=O)O + hydrogen ([H][H]) → COCCCCO + formic acid (O=CO): ΔH -12 kJ/mol
  broken: C-C in COCCC(CO)C(=O)O 378, H-H in hydrogen ([H][H]) 435
  formed: C-H in COCCCCO 413, C-H in formic acid (O=CO) 412

CC(=O)OC=NC(=O)CC1CC1 + hydrogen chloride (Cl) → CC(=O)OC=NC(=O)CCl + cyclopropane (C1CC1): ΔH 48 kJ/mol
  broken: C-C in CC(=O)OC=NC(=O)CC1CC1 390, Cl-H in hydrogen chloride (Cl) 431
  formed: C-Cl in CC(=O)OC=NC(=O)CCl 318, C-H in cyclopropane (C1CC1) 455